# Tautomers (calculated, isolated molecules, 298.15 K, ±3 kJ/mol)

| tautomer A | tautomer B | ΔH (A to B) (kJ/mol) | ΔG (A to B) (kJ/mol) |
| --- | --- | --- | --- |
| CC(=O)OC1CC(=O)N(S(C)(=O)=O)C1 | CC(=O)OC1C=C(O)N(S(C)(=O)=O)C1 | 69.8 | 70.6 |
| CC(=O)OC1CC(=O)N(S(C)(=O)=O)C1 | C=C(O)OC1CC(=O)N(S(C)(=O)=O)C1 | 109.9 | 112.7 |
| CC(=O)OC1CC(=O)N(S(C)(=O)=O)C1 | C=C(O)OC1C=C(O)N(S(C)(=O)=O)C1 | 181.0 | 185.9 |